**Conformers, computed (isolated molecules, atoms numbered as in the SMILES, hydrogens last, from a machine-learned potential, ±0.004 eV)**

C1CCC[C@@H]2SCO[C@H]2CC1

| conformer | shape | energy above the lowest (eV) |
| --- | --- | --- |
| 1 | differs in other angles | 0.000 |
| 2 | differs in other angles | 0.066 |
| 3 | differs in other angles | 0.156 |

O=C(CS[C@@]1(F)CN1)OC[C@@H](O)c1cccnc1

| conformer | shape | energy above the lowest (eV) |
| --- | --- | --- |
| 1 | O1-C2-C3-S4 104°; C2-C3-S4-C5 76°; C3-S4-C5-F6 51°; O1-C2-O9-C10 4°; C2-O9-C10-C11 -128°; hydrogen bond O12-H···N8 2.06 Å | 0.000 |
| 2 | O1-C2-C3-S4 -16°; C2-C3-S4-C5 -76°; C3-S4-C5-F6 90°; O1-C2-O9-C10 -2°; C2-O9-C10-C11 73°; hydrogen bond N8-H···N17 2.16 Å; hydrogen bond O12-H···O1 1.88 Å | 0.050 |
| 3 | O1-C2-C3-S4 110°; C2-C3-S4-C5 102°; C3-S4-C5-F6 71°; O1-C2-O9-C10 -1°; C2-O9-C10-C11 -66° | 0.095 |
| 4 | O1-C2-C3-S4 -115°; C2-C3-S4-C5 60°; C3-S4-C5-F6 -77°; O1-C2-O9-C10 4°; C2-O9-C10-C11 81° | 0.127 |
| 5 | O1-C2-C3-S4 -19°; C2-C3-S4-C5 84°; C3-S4-C5-F6 74°; O1-C2-O9-C10 -9°; C2-O9-C10-C11 -103°; hydrogen bond N8-H···O1 2.12 Å | 0.128 |

O=C(CS[C@@]1(F)CN1)OC[C@H](O)c1cccnc1

| conformer | shape | energy above the lowest (eV) |
| --- | --- | --- |
| 1 | O1-C2-C3-S4 58°; C2-C3-S4-C5 57°; C3-S4-C5-F6 62°; O1-C2-O9-C10 1°; C2-O9-C10-C11 -76°; hydrogen bond O12-H···N8 2.01 Å | 0.000 |
| 2 | O1-C2-C3-S4 78°; C2-C3-S4-C5 68°; C3-S4-C5-F6 -82°; O1-C2-O9-C10 1°; C2-O9-C10-C11 -84° | 0.160 |
| 3 | O1-C2-C3-S4 -9°; C2-C3-S4-C5 79°; C3-S4-C5-F6 70°; O1-C2-O9-C10 -2°; C2-O9-C10-C11 -169°; hydrogen bond N8-H···O1 2.16 Å | 0.211 |
| 4 | O1-C2-C3-S4 -99°; C2-C3-S4-C5 61°; C3-S4-C5-F6 -84°; O1-C2-O9-C10 3°; C2-O9-C10-C11 88° | 0.243 |

CC(C)(C)c1cccc(/C=C/CN)c1

| conformer | shape | energy above the lowest (eV) |
| --- | --- | --- |
| 1 | C1-C2-C5-C6 0°; C8-C9-C10-C11 -4°; C10-C11-C12-N13 124°; C11-C12-N13-H31 -66° | 0.000 |
| 2 | C1-C2-C5-C6 117°; C8-C9-C10-C11 166°; C10-C11-C12-N13 124°; C11-C12-N13-H31 177° | 0.004 |
| 3 | C1-C2-C5-C6 -179°; C8-C9-C10-C11 -7°; C10-C11-C12-N13 -123°; C11-C12-N13-H31 -176° | 0.004 |
| 4 | C1-C2-C5-C6 -3°; C8-C9-C10-C11 164°; C10-C11-C12-N13 -124°; C11-C12-N13-H31 67° | 0.005 |